Bond dissociation enthalpy by substituent, calculated (gas phase, 298.15 K, machine-learned potential, ±1.9 kJ/mol)

substituent      molecule              product                        bond dissociation enthalpy (kJ/mol)
acetoxy          CC(=O)ON1CCOCC1       CC(=O)ON1C[CH]OCC1 + [H]       403.8
isopropyl        CC(C)N1CCOCC1         CC(C)N1C[CH]OCC1 + [H]         405.1
ethyl            CCN1CCOCC1            CCN1C[CH]OCC1 + [H]            405.6
aminomethyl      NCN1CCOCC1            NCN1C[CH]OCC1 + [H]            405.9
vinyl            C=CN1CCOCC1           C=CN1C[CH]OCC1 + [H]           406.1
methyl           CN1CCOCC1             CN1C[CH]OCC1 + [H]             406.2
tert-butyl       CC(C)(C)N1CCOCC1      CC(C)(C)N1C[CH]OCC1 + [H]      406.2
mercapto         SN1CCOCC1             SN1C[CH]OCC1 + [H]             406.7
phenyl           c1ccc(N2CCOCC2)cc1    [CH]1CN(c2ccccc2)CCO1 + [H]    406.7
methoxycarbonyl  COC(=O)N1CCOCC1       COC(=O)N1C[CH]OCC1 + [H]       406.8
chloro           ClN1CCOCC1            ClN1C[CH]OCC1 + [H]            407.0
carboxy          O=C(O)N1CCOCC1        O=C(O)N1C[CH]OCC1 + [H]        407.1
dimethylamino    CN(C)N1CCOCC1         CN(C)N1C[CH]OCC1 + [H]         407.4
ethynyl          C#CN1CCOCC1           C#CN1C[CH]OCC1 + [H]           407.5
nitro            O=[N+]([O-])N1CCOCC1  O=[N+]([O-])N1C[CH]OCC1 + [H]  408.0
acetyl           CC(=O)N1CCOCC1        CC(=O)N1C[CH]OCC1 + [H]        408.0
trifluoromethyl  FC(F)(F)N1CCOCC1      FC(F)(F)N1C[CH]OCC1 + [H]      408.2
cyano            N#CN1CCOCC1           N#CN1C[CH]OCC1 + [H]           408.6
methylsulfonyl   CS(=O)(=O)N1CCOCC1    CS(=O)(=O)N1C[CH]OCC1 + [H]    409.5
acetamido        CC(=O)NN1CCOCC1       CC(=O)NN1C[CH]OCC1 + [H]       410.3

substituent      molecule                 product                          bond dissociation enthalpy (kJ/mol)
dimethylamino    CN(C)c1ccc(N)nn1         CN(C)c1[c]cc(N)nn1 + [H]         455.4
tert-butyl       CC(C)(C)c1ccc(N)nn1      CC(C)(C)c1[c]cc(N)nn1 + [H]      459.5
phenyl           Nc1ccc(-c2ccccc2)nn1     Nc1c[c]c(-c2ccccc2)nn1 + [H]     460.0
vinyl            C=Cc1ccc(N)nn1           C=Cc1[c]cc(N)nn1 + [H]           461.8
isopropyl        CC(C)c1ccc(N)nn1         CC(C)c1[c]cc(N)nn1 + [H]         461.8
ethyl            CCc1ccc(N)nn1            CCc1[c]cc(N)nn1 + [H]            463.1
amino            Nc1ccc(N)nn1             Nc1[c]cc(N)nn1 + [H]             463.5
cyclopropyl      Nc1ccc(C2CC2)nn1         Nc1c[c]c(C2CC2)nn1 + [H]         464.7
aminomethyl      NCc1ccc(N)nn1            NCc1[c]cc(N)nn1 + [H]            465.3
benzyl           Nc1ccc(Cc2ccccc2)nn1     Nc1c[c]c(Cc2ccccc2)nn1 + [H]     465.7
bromo            Nc1ccc(Br)nn1            Nc1c[c]c(Br)nn1 + [H]            471.1
acetoxy          CC(=O)Oc1ccc(N)nn1       CC(=O)Oc1[c]cc(N)nn1 + [H]       471.7
trifluoromethyl  Nc1ccc(C(F)(F)F)nn1      Nc1c[c]c(C(F)(F)F)nn1 + [H]      472.1
acetamido        CC(=O)Nc1ccc(N)nn1       CC(=O)Nc1[c]cc(N)nn1 + [H]       472.6
hydroxy          Nc1ccc(O)nn1             Nc1c[c]c(O)nn1 + [H]             472.7
fluoro           Nc1ccc(F)nn1             Nc1c[c]c(F)nn1 + [H]             473.2
acetyl           CC(=O)c1ccc(N)nn1        CC(=O)c1[c]cc(N)nn1 + [H]        475.9
nitro            Nc1ccc([N+](=O)[O-])nn1  Nc1c[c]c([N+](=O)[O-])nn1 + [H]  476.6
carbamoyl        NC(=O)c1ccc(N)nn1        NC(=O)c1[c]cc(N)nn1 + [H]        478.7
carboxy          Nc1ccc(C(=O)O)nn1        Nc1c[c]c(C(=O)O)nn1 + [H]        479.6